Reaction energies, computed (gas phase, 298.15 K, ±1.8 to 4 kJ/mol)

reaction: reaction enthalpy (kJ/mol)
CN(C)C(CCO)CCBr + ClCl = CN(C)C(CCBr)C(Cl)CO + Cl: -120.7
CN(C)C(CCO)CCBr + Cl = CN(C)C(CCO)CCCl + Br: 19.7
CN(C)C(CCO)CCBr = C=CC(CCBr)N(C)C + O: 46.5
CN(C)C(CCO)CCBr + N = CN(C)C(CCN)CCO + Br: 26.4
CN(C)C(CCO)CCBr = CN(C)C(CC=O)CCBr + [H][H]: 80.9
CN(C)C(CCO)CCBr + C = CC(CCBr)N(C)C + CCO: 18.3
CN(C)C(CCO)CCBr = C=CC(CCO)N(C)C + Br: 71.8
CN(C)C(CCO)CCBr + C = CCCO + CN(C)CCCBr: 23.2
C=CC(=C)SC + C=CC=C = C=C(SC)C1CC=CCC1: -149.5
C=CC(=C)SC + ClCl = C=CC(=C)SCCl + Cl: -108.6
C=CC(=C)SC + Br = C=CC(C)(Br)SC: -63.0
C=CC(=C)SC + O = C=C(CCO)SC: -31.4
C=CC(=C)SC + [H][H] = C=CC(C)SC: -115.7
C=CC(=C)SC + OO = C=CC(=C)S(C)=O + O: -214.4
C=CC(=C)SC + C=C = CSC1=CCCCC1: -174.0
Cc1cccc(Cc2ccccc2)n1 + ClCl = Cc1cccc(Cc2ccccc2Cl)n1 + Cl: -127.0
Cc1cccc(Cc2ccccc2)n1 + ClCl = Cc1cccc(Cc2ccc(Cl)cc2)n1 + Cl: -125.1
Cc1cccc(Cc2ccccc2)n1 + ClCl = ClCc1cccc(Cc2ccccc2)n1 + Cl: -111.1
Cc1cccc(Cc2ccccc2)n1 + O[N+](=O)[O-] = Cc1cccc(Cc2ccccc2[N+](=O)[O-])n1 + O: -122.9
Cc1cccc(Cc2ccccc2)n1 + ClCl = Cc1cccc(C(Cl)c2ccccc2)n1 + Cl: -117.9
Cc1cccc(Cc2ccccc2)n1 + O[N+](=O)[O-] = Cc1cc([N+](=O)[O-])cc(Cc2ccccc2)n1 + O: -122.6
CC#CC1C=C1 + C = C#CC + CC1C=C1: 26.7
CC#CC1C=C1 + ClCl = CC#CC1(Cl)C=C1 + Cl: -129.5
CC#CC1C=C1 + O = CC#CC1CC1O: -142.8
CC#CC1C=C1 + [H][H] = CC=CC1C=C1: -166.6
CC#CC1C=C1 + ClCl = ClCC#CC1C=C1 + Cl: -102.0
CC#CC1C=C1 + BrBr = CC#CC1C(Br)C1Br: -200.5
CC#CC1C=C1 + [H][H] = CC#CC1CC1: -227.1
CC#CC1C=C1 + Cl = CC#CC1CC1Cl: -159.3